Distorted molecules, computed positions (Å), relaxed positions (Å), forces (eV/Å, ±0.009) and work on the way back, half of force times distance (eV). Atoms in the order of the SMILES, hydrogens last

CC(=O)CC=C=CCC(C)=O

Positions:
C1 -0.398 2.619 3.182
C2 0.472 1.435 2.720
O3 0.700 0.522 3.321
C4 1.062 1.703 1.266
C5 1.770 0.508 0.736
C6 1.479 -0.095 -0.395
C7 1.160 -0.642 -1.474
C8 0.186 -1.759 -1.588
C9 -0.978 -1.493 -2.564
C10 -2.094 -2.425 -2.581
O11 -0.913 -0.521 -3.312
H12 -1.288 2.639 2.579
H13 -0.674 2.404 4.257
H14 0.106 3.571 3.094
H15 0.201 1.968 0.605
H16 1.695 2.544 1.378
H17 2.569 0.077 1.388
H18 1.624 -0.343 -2.405
H19 -0.291 -1.983 -0.616
H20 0.637 -2.713 -1.942
H21 -1.733 -3.473 -2.626
H22 -2.608 -2.341 -1.645
H23 -2.779 -2.261 -3.427

Relaxed positions:
C1 -0.411 2.593 3.193
C2 0.470 1.482 2.683
O3 0.700 0.491 3.338
C4 1.056 1.688 1.299
C5 1.785 0.485 0.779
C6 1.495 -0.084 -0.362
C7 1.172 -0.652 -1.495
C8 0.163 -1.757 -1.593
C9 -0.953 -1.465 -2.579
C10 -2.095 -2.446 -2.582
O11 -0.924 -0.508 -3.319
H12 -1.310 2.654 2.579
H13 -0.687 2.402 4.226
H14 0.101 3.552 3.112
H15 0.260 1.985 0.614
H16 1.732 2.547 1.368
H17 2.574 0.075 1.397
H18 1.634 -0.317 -2.415
H19 -0.271 -1.975 -0.616
H20 0.640 -2.685 -1.927
H21 -1.723 -3.469 -2.637
H22 -2.650 -2.354 -1.647
H23 -2.758 -2.242 -3.418

Forces:
C1 -0.008 -1.292 1.725
C2 -1.405 8.450 -6.065
O3 1.705 -7.544 5.053
C4 -1.990 -1.126 0.360
C5 0.946 -0.738 0.392
C6 0.985 2.066 3.805
C7 -0.704 -1.830 -3.673
C8 -1.445 -1.008 0.095
C9 2.043 2.168 -0.912
C10 -0.721 -1.647 -0.697
O11 -0.316 -0.876 0.607
H12 -0.417 0.085 -0.241
H13 0.200 0.483 -1.165
H14 0.200 0.134 -0.052
H15 0.722 -0.010 0.471
H16 0.703 0.943 -0.062
H17 -0.680 0.391 -0.690
H18 0.056 0.115 -0.034
H19 0.405 0.004 -0.214
H20 0.006 0.539 0.266
H21 -0.100 0.530 0.035
H22 -0.539 0.030 0.534
H23 0.354 0.135 0.460

Work:
C1 0.026
C2 0.312
O3 0.160
C4 0.020
C5 0.024
C6 0.082
C7 0.043
C8 0.015
C9 0.063
C10 0.018
O11 -0.006
H12 0.005
H13 0.016
H14 -0.002
H15 0.023
H16 0.015
H17 -0.005
H18 0.002
H19 0.004
H20 0.010
H21 0.000
H22 0.011
H23 0.007

Sum of the work: 0.844 eV. Energy above the relaxed shape: 0.799 eV

Cc1ccc(C[C@@H](B(O)O)C(=O)O)cc1

Positions:
C1 0.457 -3.986 -1.870
C2 0.086 -2.627 -1.245
C3 -0.460 -2.635 0.014
C4 -0.840 -1.390 0.618
C5 -0.772 -0.204 -0.156
C6 -1.140 1.140 0.460
C7 -0.035 1.730 1.360
B8 1.296 1.904 0.514
O9 1.424 2.961 -0.299
O10 2.259 0.960 0.633
C11 -0.492 3.033 1.896
O12 -0.675 4.030 1.129
O13 -0.825 3.027 3.150
C14 -0.238 -0.262 -1.426
C15 0.169 -1.485 -1.986
H16 0.842 -4.655 -1.086
H17 -0.400 -4.466 -2.352
H18 1.266 -3.823 -2.645
H19 -0.500 -3.511 0.619
H20 -1.231 -1.357 1.609
H21 -1.350 1.855 -0.330
H22 -2.085 1.009 1.023
H23 0.161 1.056 2.196
H24 0.760 3.593 -0.226
H25 3.019 1.178 0.026
H26 -1.170 3.915 3.362
H27 -0.145 0.617 -2.039
H28 0.553 -1.462 -2.997

Relaxed positions:
C1 0.481 -3.977 -1.869
C2 0.078 -2.662 -1.265
C3 -0.432 -2.598 0.032
C4 -0.838 -1.388 0.582
C5 -0.744 -0.206 -0.149
C6 -1.147 1.108 0.460
C7 -0.033 1.709 1.368
B8 1.299 1.910 0.516
O9 1.450 2.963 -0.326
O10 2.279 0.978 0.628
C11 -0.535 3.026 1.868
O12 -0.688 4.007 1.173
O13 -0.833 3.034 3.178
C14 -0.234 -0.266 -1.443
C15 0.173 -1.477 -1.992
H16 0.848 -4.662 -1.109
H17 -0.367 -4.453 -2.363
H18 1.265 -3.843 -2.615
H19 -0.513 -3.505 0.617
H20 -1.231 -1.364 1.590
H21 -1.378 1.826 -0.327
H22 -2.051 0.976 1.059
H23 0.140 1.037 2.207
H24 0.724 3.593 -0.218
H25 3.017 1.170 0.045
H26 -1.152 3.923 3.379
H27 -0.149 0.643 -2.026
H28 0.569 -1.502 -2.999

Forces:
C1 1.022 0.779 -0.236
C2 -0.018 -2.666 -1.068
C3 -0.316 2.720 1.711
C4 0.325 -0.669 -2.090
C5 0.180 -0.006 1.404
C6 -0.726 -0.614 -0.090
C7 0.542 -0.600 0.518
B8 -0.476 -0.095 0.391
O9 2.479 -1.346 -0.911
O10 1.406 0.402 -1.123
C11 -0.843 2.203 -3.902
O12 0.561 -2.233 2.395
O13 -0.369 0.702 1.479
C14 0.137 -0.790 -0.759
C15 -0.080 1.752 -0.003
H16 -0.108 0.165 -0.393
H17 0.125 0.156 0.082
H18 -0.904 -0.354 0.821
H19 -0.078 -0.612 0.102
H20 -0.182 -0.025 0.545
H21 -0.031 0.078 -0.139
H22 0.484 0.161 -0.080
H23 -0.109 -0.068 -0.040
H24 -1.990 1.636 0.375
H25 -1.182 -0.421 0.993
H26 0.145 -0.325 -0.071
H27 -0.055 0.350 0.025
H28 0.058 -0.279 0.064

Work:
C1 0.016
C2 0.057
C3 0.061
C4 0.037
C5 0.007
C6 0.012
C7 0.009
B8 -0.001
O9 0.043
O10 0.020
C11 0.065
O12 0.075
O13 0.025
C14 0.008
C15 0.007
H16 0.004
H17 0.003
H18 0.016
H19 -0.001
H20 -0.005
H21 -0.001
H22 0.004
H23 0.002
H24 0.037
H25 0.012
H26 -0.001
H27 0.005
H28 0.006

Sum of the work: 0.524 eV. Energy above the relaxed shape: 0.528 eV

C=CC[C@@H](C)N[N+](=O)[O-]

Positions:
C1 -2.299 0.172 -0.833
C2 -1.088 -0.378 -0.982
C3 -0.331 -0.983 -0.127
C4 0.968 -0.314 0.167
C5 2.034 -0.134 -0.767
N6 0.633 0.901 0.937
N7 -0.087 0.993 2.065
O8 0.107 0.214 2.861
O9 -0.793 2.040 2.238
H10 -2.529 0.549 0.196
H11 -2.732 0.975 -1.801
H12 -0.636 -0.593 -2.095
H13 -1.331 -1.285 0.787
H14 -0.108 -2.069 -0.298
H15 1.346 -0.901 1.380
H16 1.868 -1.190 -1.350
H17 2.835 0.148 -0.450
H18 1.394 0.368 -1.736
H19 0.268 1.477 -0.006

Relaxed positions:
C1 -2.180 0.368 -0.925
C2 -1.126 -0.422 -1.131
C3 -0.377 -1.109 -0.029
C4 0.926 -0.387 0.346
C5 1.894 -0.256 -0.817
N6 0.675 0.967 0.843
N7 -0.055 1.070 2.013
O8 0.031 0.158 2.815
O9 -0.692 2.102 2.158
H10 -2.577 0.525 0.071
H11 -2.681 0.865 -1.742
H12 -0.762 -0.559 -2.144
H13 -1.005 -1.176 0.860
H14 -0.122 -2.130 -0.321
H15 1.401 -0.927 1.160
H16 2.108 -1.239 -1.232
H17 2.826 0.198 -0.490
H18 1.474 0.360 -1.613
H19 0.242 1.595 0.177

Forces:
C1 -0.318 4.550 -2.085
C2 -4.002 2.279 -10.398
C3 1.450 -7.268 7.746
C4 -0.473 -2.199 10.721
C5 -12.765 -5.360 -9.196
N6 0.357 3.918 -7.391
N7 -2.377 6.397 -3.382
O8 1.021 -5.656 5.307
O9 0.904 -1.518 -1.002
H10 -0.416 -0.819 -0.834
H11 1.076 -3.016 3.056
H12 -1.461 1.211 1.952
H13 3.570 1.286 -1.003
H14 -0.155 0.831 -0.591
H15 -0.370 0.506 -3.822
H16 1.881 1.879 1.458
H17 9.213 3.277 2.927
H18 2.533 0.103 2.356
H19 0.331 -0.402 4.181

Work:
C1 0.523
C2 0.801
C3 0.804
C4 1.050
C5 1.450
N6 0.484
N7 0.296
O8 -0.002
O9 0.039
H10 0.072
H11 0.283
H12 0.065
H13 0.615
H14 -0.017
H15 0.404
H16 0.266
H17 -0.018
H18 0.246
H19 0.355

Sum of the work: 7.714 eV. Energy above the relaxed shape: 8.225 eV

C#CCOC(=O)OC[Si](C)(C)C

Positions:
C1 -4.004 -2.466 2.570
C2 -3.753 -2.361 1.398
C3 -3.449 -2.247 -0.026
O4 -2.059 -1.785 -0.238
C5 -1.830 -0.579 -0.118
O6 -2.648 0.275 0.091
O7 -0.522 -0.402 -0.272
C8 -0.086 0.976 -0.193
Si9 1.795 0.989 -0.373
C10 2.329 2.777 -0.335
C11 2.239 0.189 -1.996
C12 2.529 0.040 1.053
H13 -4.226 -2.553 3.605
H14 -3.568 -3.209 -0.516
H15 -4.100 -1.513 -0.493
H16 -0.581 1.550 -0.979
H17 -0.412 1.397 0.761
H18 1.886 3.342 -1.155
H19 2.041 3.259 0.600
H20 3.413 2.855 -0.426
H21 1.859 -0.833 -2.031
H22 3.320 0.152 -2.135
H23 1.810 0.736 -2.837
H24 2.280 0.509 2.006
H25 3.616 -0.010 0.978
H26 2.145 -0.981 1.070

Relaxed positions:
C1 -4.004 -2.466 2.570
C2 -3.753 -2.361 1.398
C3 -3.449 -2.247 -0.026
O4 -2.080 -1.890 -0.248
C5 -1.830 -0.579 -0.118
O6 -2.648 0.275 0.091
O7 -0.522 -0.402 -0.272
C8 -0.086 0.976 -0.193
Si9 1.795 0.989 -0.373
C10 2.329 2.777 -0.335
C11 2.239 0.189 -1.996
C12 2.529 0.040 1.053
H13 -4.226 -2.553 3.605
H14 -3.568 -3.209 -0.516
H15 -4.100 -1.513 -0.493
H16 -0.581 1.550 -0.979
H17 -0.412 1.397 0.761
H18 1.886 3.342 -1.155
H19 2.041 3.259 0.600
H20 3.413 2.855 -0.426
H21 1.859 -0.833 -2.031
H22 3.320 0.152 -2.135
H23 1.810 0.736 -2.837
H24 2.280 0.509 2.006
H25 3.616 -0.010 0.978
H26 2.145 -0.981 1.070

Forces:
C1 -0.002 -0.016 -0.005
C2 0.144 0.038 -0.147
C3 0.548 0.832 0.121
O4 -2.008 -6.710 -0.475
C5 0.565 4.327 0.445
O6 -0.292 0.897 0.159
O7 0.643 0.600 -0.017
C8 0.003 -0.063 0.024
Si9 -0.076 0.007 -0.005
C10 0.028 -0.017 -0.009
C11 0.002 0.003 0.007
C12 0.017 -0.015 0.026
H13 -0.002 0.006 -0.014
H14 0.440 0.078 -0.078
H15 -0.033 -0.013 0.017
H16 0.002 0.016 -0.001
H17 0.011 0.004 -0.029
H18 -0.007 0.003 -0.006
H19 -0.006 0.004 0.013
H20 0.011 0.012 0.000
H21 0.000 -0.004 -0.001
H22 0.009 0.001 -0.007
H23 0.005 0.003 0.001
H24 0.006 -0.011 -0.018
H25 -0.008 0.005 0.000
H26 0.001 0.014 -0.002

Work:
C1 0.000
C2 0.000
C3 0.000
O4 0.376
C5 0.000
O6 0.000
O7 0.000
C8 0.000
Si9 0.000
C10 0.000
C11 0.000
C12 0.000
H13 0.000
H14 0.000
H15 0.000
H16 0.000
H17 0.000
H18 0.000
H19 0.000
H20 0.000
H21 0.000
H22 0.000
H23 0.000
H24 0.000
H25 0.000
H26 0.000

Sum of the work: 0.376 eV. Energy above the relaxed shape: 0.339 eV